Heats of reaction, computed (isolated molecules, 298.15 K, from a machine-learned potential, ±0.6 kcal/mol)

reaction: type | ΔH (kcal/mol)
CCC(F)F + COC=N ⇌ COC(=N)CC(F)F + methane (C): reverse of the exchange of groups with methane | -6.0
COC(=N)C(Cl)C(F)F + hydrogen chloride (Cl) ⇌ COC(=N)CC(F)F + chlorine (ClCl): reverse of the chlorination of a saturated carbon | 24.6
O=[N+]([O-])CCC(Cl)CCF + hydrogen chloride (Cl) ⇌ O=[N+]([O-])CCCCCF + chlorine (ClCl): reverse of the chlorination of a saturated carbon | 30.6
O=[N+]([O-])CC(Cl)CCCF + hydrogen chloride (Cl) ⇌ O=[N+]([O-])CCCCCF + chlorine (ClCl): reverse of the chlorination of a saturated carbon | 29.0
COC1CCCC(F)(Cl)O1 + hydrogen chloride (Cl) ⇌ COC1CCCC(F)O1 + chlorine (ClCl): reverse of the chlorination of a saturated carbon | 32.0
COC1CCC(Cl)C(F)O1 + hydrogen chloride (Cl) ⇌ COC1CCCC(F)O1 + chlorine (ClCl): reverse of the chlorination of a saturated carbon | 28.8
propene (C=CC) + CC(=C=O)C(N)=O ⇌ C=CCC(=C=O)C(N)=O + methane (C): reverse of the exchange of groups with methane | -2.9
CCCC(=C=O)C(N)=O ⇌ C=CCC(=C=O)C(N)=O + hydrogen ([H][H]): reverse of the hydrogenation of the C=C bond | 30.5
CC(=O)Br + neopentane (CC(C)(C)C) ⇌ CC(C)(C)CC(=O)Br + methane (C): reverse of the exchange of groups with methane | -2.2
CC(C)(C)CC(=O)Cl + hydrogen bromide (Br) ⇌ CC(C)(C)CC(=O)Br + hydrogen chloride (Cl): reverse of the exchange of bromine for chlorine | -1.2
CN(C)C1SCSC1Cl + hydrogen chloride (Cl) ⇌ CN(C)C1CSCS1 + chlorine (ClCl): reverse of the chlorination of a saturated carbon | 28.4
CN(C)C1CSCS1=O + water (O) ⇌ CN(C)C1CSCS1 + hydrogen peroxide (OO): reverse of the oxidation of the sulfur atom with hydrogen peroxide | 49.8
OCC1(F)CCC(S)C1Cl + hydrogen chloride (Cl) ⇌ OCC1(F)CCC(S)C1 + chlorine (ClCl): reverse of the chlorination of a saturated carbon | 29.4
O=CC1(F)CCC(S)C1 + hydrogen ([H][H]) ⇌ OCC1(F)CCC(S)C1: reverse of the loss of hydrogen from the alcohol | -20.4
CC(=O)CC=CCCl ⇌ CC(=O)CC=C=CCl + hydrogen ([H][H]): reverse of the hydrogenation of the C=C bond | 42.8
CC(=O)CC=C(Br)C(Cl)Br ⇌ CC(=O)CC=C=CCl + bromine (BrBr): reverse of the addition of bromine to the C=C bond | 37.2
C#CCC(Cl)CCF ⇌ C#CCC=CCF + hydrogen chloride (Cl): reverse of the addition of hydrogen chloride to the C=C bond | 16.9
C=CCC=CCF ⇌ C#CCC=CCF + hydrogen ([H][H]): reverse of the hydrogenation of the C#C bond to C=C | 40.1
CC(=O)On1ccc(Cl)c1 + hydrogen chloride (Cl) ⇌ CC(=O)On1cccc1 + chlorine (ClCl): reverse of the chlorination of the aromatic ring | 26.7
O=C(CCl)On1cccc1 + hydrogen chloride (Cl) ⇌ CC(=O)On1cccc1 + chlorine (ClCl): reverse of the chlorination of a saturated carbon | 21.6
COC(=O)C(O)C(C)O ⇌ C=CC(O)C(=O)OC + water (O): reverse of the addition of water to the C=C bond | 15.1
COC(=O)C(O)C(C)Br ⇌ C=CC(O)C(=O)OC + hydrogen bromide (Br): reverse of the addition of hydrogen bromide to the C=C bond | 20.1
methanol (CO) + O=C(O)C=CC(=O)O ⇌ COC(=O)C=CC(=O)O + water (O): reverse of the hydrolysis of the C(=O)-O bond | -5.4
COC(=O)C1CC=CCC1C(=O)O ⇌ COC(=O)C=CC(=O)O + 1,3-butadiene (C=CC=C): reverse of the Diels-Alder reaction with 1,3-butadiene | 40.3